Bond lengths and angles of CC[C@H]1CCC(=O)[C@@H](C(F)(F)F)C1, computed (gas phase, atoms numbered as in the SMILES, hydrogens last):

bond: length (Å)
- C1-C2: 1.523
- C2-C3: 1.527
- C3-C4: 1.526
- C4-C5: 1.531
- C5-C6: 1.508
- C6=O7: 1.208
- C6-C8: 1.525
- C8-C9: 1.512
- C9-F10: 1.346
- C9-F11: 1.333
- C9-F12: 1.333
- C8-C13: 1.535
- C13-C3: 1.527
- C1-H14: 1.091
- C1-H15: 1.089
- C1-H16: 1.089
- C2-H17: 1.094
- C2-H18: 1.092
- C3-H19: 1.098
- C4-H20: 1.094
- C4-H21: 1.091
- C5-H22: 1.088
- C5-H23: 1.094
- C8-H24: 1.094
- C13-H25: 1.088
- C13-H26: 1.094

angle: value (degrees)
- C1-C2-C3: 114.2
- C2-C3-C4: 110.7
- C2-C3-C13: 111.9
- C4-C3-C13: 109.9
- C3-C4-C5: 112.1
- C4-C5-C6: 110.3
- C5-C6-O7: 123.3
- C5-C6-C8: 113.3
- O7-C6-C8: 123.3
- C6-C8-C9: 113.0
- C6-C8-C13: 109.8
- C9-C8-C13: 111.8
- C8-C9-F10: 110.0
- C8-C9-F11: 112.1